## Calculated isomers of C2H7NOSi (isolated molecules, 298.15 K, ±0.15 kcal/mol)

isomer,enthalpy above the lowest of these (kcal/mol)
O[C@H]1C[N@]1[SiH3],0.0
O[C@H]1C[N@@]1[SiH3],1.4